**Calculated proton affinities of C#CCN1CC1c1ccc(C(F)(F)F)cc1 (gas phase, 298.15 K, from a machine-learned potential, ±0.6 kcal/mol)**

ion formed: atom; proton affinity (kcal/mol)
C#CC[NH+]1CC1c1ccc(C(F)(F)F)cc1: N; 219.3